# Calculated bond dissociation enthalpies of C#Cc1ccc(C#N)s1 (gas phase, 298.15 K, ±0.5 kcal/mol)

bond: radicals formed, bond dissociation enthalpy (kcal/mol)
C-C: [C]#C + N#Cc1cc[c]s1, 143.9
C-C: C#Cc1cc[c]s1 + [C]#N, 136.3
C-H: [C]#Cc1ccc(C#N)s1 + [H], 129.4
C-H: C#Cc1[c]cc(C#N)s1 + [H], 117.4
C-H: C#Cc1c[c]c(C#N)s1 + [H], 117.3